# Electron affinities of radicals, computed (isolated molecules, 298.15 K, ±2 kJ/mol)

| radical | anion | electron affinity (kJ/mol) |
| --- | --- | --- |
| [C]#Cc1nc2c(n1CO)CCOCC2 | [C-]#Cc1nc2c(n1CO)CCOCC2 | 322 |
| C#Cc1nc2c(n1C[O])CCOCC2 | C#Cc1nc2c(n1C[O-])CCOCC2 | 294 |
| [C]#Cc1nc2ccc(OC)cc2cc1N | [C-]#Cc1nc2ccc(OC)cc2cc1N | 333 |
| C#Cc1nc2ccc(OC)cc2cc1[NH] | C#Cc1nc2ccc(OC)cc2cc1[NH-] | 214 |
| C#CC1=C(OC)[N]C=N1 | C#Cc1nc[n-]c1OC | 241 |
| [C]#Cc1ncc(C(=O)O)c2[nH]c(C#N)nc12 | [C-]#Cc1ncc(C(=O)O)c2[nH]c(C#N)nc12 | 385 |
| C#Cc1ncc(C([O])=O)c2[nH]c(C#N)nc12 | C#Cc1ncc(C(=O)[O-])c2[nH]c(C#N)nc12 | 455 |
| C#Cc1ncc(C(=O)O)c2c1N=C(C#N)[N]2 | C#Cc1ncc(C(=O)O)c2[n-]c(C#N)nc12 | 440 |
| [C]#Cc1ncc(N(C)CC#N)nc1C | [C-]#Cc1ncc(N(C)CC#N)nc1C | 335 |
| C#Cc1ncc(N(C)[CH]C#N)nc1C | C#Cc1ncc(N(C)[CH-]C#N)nc1C | 171 |
| [C]#Cc1nccc(NCN2CCCC2)n1 | [C-]#Cc1nccc(NCN2CCCC2)n1 | 322 |
| C#Cc1nccc([N]CN2CCCC2)n1 | C#Cc1nccc([N-]CN2CCCC2)n1 | 277 |
| [C]#Cc1nccn1CO | [C-]#Cc1nccn1CO | 340 |
| C#Cc1nccn1C[O] | C#Cc1nccn1C[O-] | 292 |
| [C]#Cc1nccnc1N | [C-]#Cc1nccnc1N | 340 |
| C#Cc1nccnc1[NH] | C#Cc1nccnc1[NH-] | 244 |
| [C]#Cc1ncnc(S)n1 | [C-]#Cc1ncnc(S)n1 | 383 |
| C#Cc1ncnc([S])n1 | C#Cc1ncnc([S-])n1 | 320 |
| [C]#Cc1ncncc1C(=O)Nc1cocn1 | [C-]#Cc1ncncc1C(=O)Nc1cocn1 | 426 |
| C#Cc1ncncc1C(=O)[N]c1cocn1 | C#Cc1ncncc1C(=O)[N-]c1cocn1 | 322 |
| C#Cc1ncncc1[S] | C#Cc1ncncc1[S-] | 291 |
| [C]#Cc1ncnnc1N=Cc1cccnn1 | [C-]#Cc1ncnnc1N=Cc1cccnn1 | 403 |